Calculated geometry (isolated molecules, Å, at the energy minimum)

43
C12H20BN3O7
H 0.971 -0.132 -2.038
H 3.113 1.555 -1.710
B -0.459 -0.573 -0.796
H 1.761 3.205 -3.888
O 0.235 2.376 -1.960
C -0.777 -1.014 0.711
O 3.512 3.543 -2.095
H -2.415 0.947 -0.121
C -2.482 -1.164 2.461
C 1.375 2.717 -1.172
C 1.473 1.998 0.163
O 2.541 1.804 0.688
C 0.375 -3.412 0.864
C -2.711 0.587 0.858
H 0.216 -1.012 2.642
C -0.651 -2.519 0.617
O 0.286 1.723 0.691
O 0.764 1.573 -3.075
C 0.317 -0.512 1.676
O 0.858 -0.464 -1.142
C 0.305 0.981 1.934
H -0.594 1.298 2.452
H 1.304 3.787 -0.965
H 1.290 -0.792 1.272
C -0.155 -4.669 0.512
H -2.418 1.332 1.609
H -2.044 -0.513 3.232
C 2.616 2.464 -2.048
H -2.132 -2.181 2.631
H -3.564 -1.147 2.595
N -1.408 -4.576 0.079
O -1.483 -0.439 -1.683
H 4.067 3.498 -1.313
H -3.800 0.521 0.881
H -1.204 -0.184 -2.565
N -2.170 -0.740 1.108
H 1.359 -3.189 1.233
H 2.526 1.589 -4.055
H -2.584 -2.901 -0.094
N -1.677 -3.261 0.145
H 0.319 -5.635 0.560
H 1.179 1.282 2.507
C 1.967 2.252 -3.400

Structure: CN(C)[C@](CCOC(=O)[C@@H]1OOC[C@H]1O)(B(O)O)c1ccn[nH]1

43
C12H20BN3O7
H -0.310 -3.650 -0.659
H -0.408 -0.198 1.808
C 0.904 -1.054 -0.459
C -3.297 1.957 2.471
O -2.465 1.674 0.187
H -0.683 0.691 -2.427
O -1.050 -0.695 1.293
H 0.677 -2.937 1.564
O 0.261 3.666 0.190
C 0.891 0.199 -3.946
H -3.098 3.452 0.860
H 1.358 1.663 -0.780
O -1.648 -1.409 -0.780
C 0.216 0.168 -2.707
H -1.285 4.027 2.236
H 2.361 -2.369 1.526
H 1.228 -4.356 -1.179
C 0.659 -3.429 -1.124
H 0.620 0.726 -4.844
H 0.486 -3.082 -2.142
C 0.991 -0.650 -1.906
H 2.879 -0.349 -0.030
H 2.469 1.914 0.574
H 1.860 -0.400 1.395
C -2.589 2.577 1.254
C 1.609 1.342 0.228
C -0.079 2.821 0.971
O -2.470 2.235 3.594
H 1.965 -3.971 0.934
B -0.634 -1.025 0.037
H -1.363 -1.569 -1.682
C 1.613 -2.942 0.988
H -4.266 2.398 2.691
N 1.449 -2.451 -0.377
H -2.229 0.810 0.546
H 2.749 -1.686 -2.405
N 2.036 -1.033 -2.675
C 1.870 -0.145 0.335
O -1.129 2.128 3.031
C -1.250 2.988 1.908
H -3.392 0.879 2.322
N 1.993 -0.542 -3.926
O 0.501 1.624 1.109

Structure: CN(C)[C@](CCOC(=O)[C@@H]1OOC[C@@H]1O)(B(O)O)c1ccn[nH]1

33
C9H20N2O2
H 1.948 1.976 -2.277
H 1.003 -1.396 0.409
H 1.475 0.336 2.088
H -1.499 -1.562 2.484
H -0.700 -2.921 1.645
N -1.793 1.405 -0.679
H 0.636 -1.087 2.673
C 2.034 1.032 -0.292
H -0.550 1.390 2.163
H -0.466 -2.701 -0.911
C 0.517 -0.192 2.064
C -1.432 -2.104 1.546
H -0.071 2.322 -1.317
H -2.036 0.547 -0.190
H 2.679 0.279 0.161
C -0.396 1.697 -0.479
C 0.925 0.073 -1.860
H -2.015 1.311 -1.659
H -2.403 -2.547 1.335
C 0.245 -0.612 0.612
N -1.095 -1.194 0.458
H 0.174 0.250 -2.631
C 0.571 0.507 -0.402
H -1.040 3.043 0.716
O -0.268 2.468 0.719
H -2.208 -2.374 -0.847
H 2.174 1.979 0.222
H 1.220 -0.974 -1.894
C 2.151 1.005 -1.829
C -1.224 -1.910 -0.803
O -0.498 0.569 2.671
H -1.133 -1.232 -1.646
H 3.076 0.618 -2.248

Structure: CN(C)[C@H](CO)C1([C@@H](N)O)CCC1

34
C9H19N3O3
C -1.593 0.332 0.179
H -0.986 -2.538 0.150
C 0.671 -0.888 -0.075
H 0.030 -1.450 -3.334
C 0.478 -1.811 1.136
H 0.114 3.245 2.077
C 0.252 -0.809 -2.484
H -2.058 2.243 -0.693
H 1.748 -0.659 -0.147
O 2.330 2.069 0.137
C 0.425 1.290 1.230
H 1.052 -3.482 -0.672
N 0.253 -1.627 -1.277
H -1.985 -0.220 -0.676
C -2.232 1.709 0.254
H -1.848 -0.235 1.074
N -1.678 2.429 1.395
H 0.515 -1.239 2.061
C -0.073 0.451 0.054
H 0.270 0.799 2.185
O 2.603 1.032 2.022
H 0.809 -3.291 -2.403
H -3.308 1.617 0.394
H -2.153 3.311 1.525
C -0.253 2.656 1.236
C 1.124 -2.778 -1.497
O -0.762 -2.487 1.089
H 0.008 3.175 0.305
H 2.176 -2.481 -1.614
H 0.156 1.048 -0.832
H 1.223 -0.325 -2.661
H 1.302 -2.528 1.180
N 1.908 1.483 1.123
H -0.517 -0.042 -2.440

Structure: CN(C)[C@H](CO)[C@H]1CCNC[C@@H]1[N+](=O)[O-]

34
C9H19N3O3
C -0.410 0.655 2.786
H 2.258 0.538 -1.562
H 1.527 -2.712 -1.205
C 0.062 0.310 0.318
H -0.974 0.275 3.636
C -1.130 -2.732 -1.532
C 0.584 -0.242 -2.146
O 1.670 2.371 -0.911
H -2.103 -2.269 -1.696
O -0.177 3.168 -1.711
C -0.299 -0.536 -0.921
C -0.661 -0.213 1.567
H 1.025 2.552 1.630
C 0.911 -2.588 -0.307
H -0.630 -2.845 -2.505
H 0.370 -0.991 -2.907
H -0.779 2.595 3.326
N -0.372 -1.955 -0.572
O 1.974 -0.321 -1.887
H 1.486 -1.998 0.405
C -0.056 2.585 1.434
H -0.339 -1.233 1.761
H -1.735 -0.252 1.370
C -0.324 1.782 0.160
N 0.447 2.483 -0.920
H -0.349 3.622 1.275
H -1.322 -0.259 -1.207
H 0.322 0.723 -2.588
H -1.367 1.889 -0.130
N -0.849 2.015 2.502
H 1.140 0.268 0.493
H 0.660 0.617 3.045
H 0.727 -3.570 0.128
H -1.290 -3.731 -1.129

Structure: CN(C)[C@H](CO)[C@@H]1CCNC[C@H]1[N+](=O)[O-]